Relaxed molecules: calculated positions (Å); atoms in the order of the SMILES, hydrogens last

C#CCOCOCc1ccncc1:

Bonds of each atom but hydrogen, with their lengths:
C1: C2 1.205, H14 1.061
C2: C1 1.205, C3 1.466
C3: C2 1.466, O4 1.420, H15 1.092, H16 1.087
O4: C3 1.420, C5 1.402
C5: O4 1.402, O6 1.401, H17 1.090, H18 1.090
O6: C5 1.401, C7 1.422
C7: O6 1.422, C8 1.506, H19 1.089, H20 1.092
C8: C7 1.506, C9 1.393, C13 1.388
C9: C8 1.393, C10 1.387, H21 1.080
C10: C9 1.387, N11 1.338, H22 1.082
N11: C10 1.338, C12 1.334
C12: N11 1.334, C13 1.392, H23 1.082
C13: C8 1.388, C12 1.392, H24 1.081

Angles: C1–C2–C3 179°, C2–C3–O4 113°, C3–O4–C5 113°, O4–C5–O6 113°, C5–O6–C7 113°, O6–C7–C8 112°, C7–C8–C9 121°, C7–C8–C13 122°, C9–C8–C13 118°, C8–C9–C10 119°, C9–C10–N11 124°, C10–N11–C12 117°, N11–C12–C13 124°, C8–C13–C12 119°

atom x y z
C1 3.951 3.060 -0.124
C2 2.947 2.693 -0.680
C3 1.720 2.243 -1.344
O4 1.466 0.860 -1.145
C5 1.147 0.544 0.183
O6 -0.066 1.110 0.597
C7 -1.189 0.598 -0.110
C8 -1.472 -0.842 0.228
C9 -1.587 -1.253 1.554
C10 -1.858 -2.587 1.822
N11 -2.019 -3.520 0.876
C12 -1.902 -3.117 -0.390
C13 -1.628 -1.804 -0.761
H14 4.839 3.384 0.358
H15 0.876 2.840 -0.991
H16 1.812 2.375 -2.419
H17 1.109 -0.545 0.215
H18 1.899 0.930 0.871
H19 -2.026 1.225 0.192
H20 -1.043 0.706 -1.187
H21 -1.461 -0.546 2.361
H22 -1.954 -2.930 2.844
H23 -2.028 -3.883 -1.144
H24 -1.532 -1.543 -1.806

CC(=O)CCC(=O)O/N=C/OC(C)=O:

Bonds of each atom but hydrogen, with their lengths:
C1: C2 1.504, H15 1.091, H16 1.089, H17 1.085
C2: C1 1.504, O3 1.211, C4 1.515
O3: C2 1.211
C4: C2 1.515, C5 1.515, H18 1.092, H19 1.091
C5: C4 1.515, C6 1.507, H20 1.088, H21 1.091
C6: C5 1.507, O7 1.194, O8 1.365
O7: C6 1.194
O8: C6 1.365, N9 1.417
N9: O8 1.417, C10 1.268
C10: N9 1.268, O11 1.359, H22 1.082
O11: C10 1.359, C12 1.378
C12: O11 1.378, C13 1.492, O14 1.196
C13: C12 1.492, H23 1.088, H24 1.088, H25 1.083
O14: C12 1.196

Angles: C1–C2–O3 122°, C1–C2–C4 116°, O3–C2–C4 121°, C2–C4–C5 112°, C4–C5–C6 111°, C5–C6–O7 126°, C5–C6–O8 109°, O7–C6–O8 125°, C6–O8–N9 112°, O8–N9–C10 107°, N9–C10–O11 116°, C10–O11–C12 116°, O11–C12–C13 110°, O11–C12–O14 123°, C13–C12–O14 127°

N9=C10 E: O8 and O11 on opposite sides

atom x y z
C1 0.077 4.422 1.859
C2 0.404 2.954 1.850
O3 -0.380 2.114 2.233
C4 1.776 2.572 1.333
C5 1.885 1.086 1.060
C6 0.992 0.693 -0.089
O7 0.523 1.433 -0.900
O8 0.814 -0.660 -0.070
N9 0.126 -1.123 -1.219
C10 -0.408 -2.230 -0.909
O11 -1.066 -2.870 -1.911
C12 -1.710 -4.041 -1.573
C13 -2.371 -4.614 -2.782
O14 -1.711 -4.492 -0.465
H15 -0.070 4.749 0.829
H16 0.903 5.001 2.270
H17 -0.831 4.598 2.427
H18 2.507 2.877 2.085
H19 1.987 3.151 0.433
H20 1.606 0.502 1.934
H21 2.906 0.811 0.790
H22 -0.385 -2.705 0.063
H23 -3.055 -3.880 -3.204
H24 -1.616 -4.832 -3.534
H25 -2.902 -5.517 -2.507

O=C(O)[C@@H](CCO)NC1CCC1:

Bonds of each atom but hydrogen, with their lengths:
O1: C2 1.202
C2: O1 1.202, O3 1.351, C4 1.520
O3: C2 1.351, H13 0.965
C4: C2 1.520, C5 1.531, N8 1.458, H14 1.090
C5: C4 1.531, C6 1.521, H15 1.093, H16 1.093
C6: C5 1.521, O7 1.411, H17 1.097, H18 1.090
O7: C6 1.411, H19 0.968
N8: C4 1.458, C9 1.453, H20 1.016
C9: N8 1.453, C10 1.536, C12 1.541, H21 1.097
C10: C9 1.536, C11 1.545, H22 1.090, H23 1.087
C11: C10 1.545, C12 1.546, H24 1.087, H25 1.089
C12: C9 1.541, C11 1.546, H26 1.087, H27 1.090

Angles: O1–C2–O3 123°, O1–C2–C4 125°, O3–C2–C4 112°, C2–C4–C5 109°, C2–C4–N8 114°, C5–C4–N8 111°, C4–C5–C6 112°, C5–C6–O7 113°, C4–N8–C9 113°, N8–C9–C10 117°, N8–C9–C12 117°, C10–C9–C12 89°, C9–C10–C11 88°, C10–C11–C12 88°, C9–C12–C11 88°

C4 [C@@H]: H14, C5, N8 clockwise seen from C2

atom x y z
O1 0.845 3.148 -0.326
C2 0.063 2.263 -0.552
O3 -0.668 2.206 -1.687
C4 -0.267 1.122 0.397
C5 -1.474 1.521 1.250
C6 -1.725 0.543 2.388
O7 -2.168 -0.721 1.943
N8 -0.496 -0.158 -0.262
C9 0.686 -0.657 -0.945
C10 0.579 -2.051 -1.582
C11 2.020 -2.322 -1.094
C12 1.830 -1.188 -0.060
H13 -0.428 2.984 -2.205
H14 0.602 1.017 1.047
H15 -1.291 2.515 1.665
H16 -2.363 1.581 0.617
H17 -0.811 0.449 2.988
H18 -2.504 0.937 3.040
H19 -1.582 -0.959 1.210
H20 -1.250 -0.049 -0.934
H21 1.079 0.061 -1.675
H22 -0.142 -2.654 -1.031
H23 0.370 -2.112 -2.647
H24 2.246 -3.316 -0.716
H25 2.755 -2.054 -1.851
H26 2.670 -0.530 0.145
H27 1.424 -1.575 0.875

C=C[C@@H](CC)OC/C=C/S(C)(=O)=O:

Bonds of each atom but hydrogen, with their lengths:
C1: C2 1.331, H14 1.082, H15 1.082
C2: C1 1.331, C3 1.498, H16 1.085
C3: C2 1.498, C4 1.519, O6 1.426, H17 1.099
C4: C3 1.519, C5 1.520, H18 1.091, H19 1.092
C5: C4 1.520, H20 1.088, H21 1.091, H22 1.089
O6: C3 1.426, C7 1.404
C7: O6 1.404, C8 1.488, H23 1.097, H24 1.099
C8: C7 1.488, C9 1.330, H25 1.085
C9: C8 1.330, S10 1.751, H26 1.081
S10: C9 1.751, C11 1.765, O12 1.433, O13 1.434
C11: S10 1.765, H27 1.086, H28 1.087, H29 1.087
O12: S10 1.433
O13: S10 1.434

Angles: C1–C2–C3 124°, C2–C3–C4 112°, C2–C3–O6 110°, C4–C3–O6 107°, C3–C4–C5 113°, C3–O6–C7 113°, O6–C7–C8 110°, C7–C8–C9 124°, C8–C9–S10 120°, C9–S10–C11 103°, C9–S10–O12 108°, C9–S10–O13 109°, C11–S10–O12 108°, C11–S10–O13 108°, O12–S10–O13 120°

C3 [C@@H]: H17, C4, O6 clockwise seen from C2
C8=C9 E: C7 and S10 on opposite sides

atom x y z
C1 -0.365 -3.895 -0.934
C2 0.315 -2.935 -0.311
C3 -0.307 -1.930 0.610
C4 0.285 -2.001 2.007
C5 -0.385 -1.045 2.980
O6 -0.076 -0.606 0.133
C7 -0.847 -0.287 -0.996
C8 -0.486 1.066 -1.499
C9 0.509 1.800 -1.010
S10 0.899 3.339 -1.749
C11 0.577 4.501 -0.460
O12 2.309 3.358 -2.005
O13 -0.032 3.589 -2.811
H14 -1.436 -3.991 -0.812
H15 0.127 -4.613 -1.576
H16 1.387 -2.842 -0.448
H17 -1.390 -2.107 0.662
H18 0.192 -3.030 2.356
H19 1.353 -1.785 1.933
H20 -0.275 -0.015 2.647
H21 -1.451 -1.260 3.063
H22 0.051 -1.132 3.974
H23 -0.695 -1.017 -1.801
H24 -1.917 -0.305 -0.747
H25 -1.067 1.458 -2.327
H26 1.153 1.476 -0.205
H27 -0.480 4.475 -0.210
H28 1.196 4.258 0.400
H29 0.852 5.474 -0.860

C#CC[C@@H](CC=O)OC(C)=O:

Bonds of each atom but hydrogen, with their lengths:
C1: C2 1.205, H12 1.061
C2: C1 1.205, C3 1.459
C3: C2 1.459, C4 1.527, H13 1.091, H14 1.090
C4: C3 1.527, C5 1.511, O8 1.436, H15 1.088
C5: C4 1.511, C6 1.504, H16 1.093, H17 1.093
C6: C5 1.504, O7 1.207, H18 1.104
O7: C6 1.207
O8: C4 1.436, C9 1.352
C9: O8 1.352, C10 1.498, O11 1.203
C10: C9 1.498, H19 1.088, H20 1.089, H21 1.084
O11: C9 1.203

Angles: C1–C2–C3 178°, C2–C3–C4 112°, C3–C4–C5 113°, C3–C4–O8 109°, C5–C4–O8 106°, C4–C5–C6 113°, C5–C6–O7 124°, C4–O8–C9 116°, O8–C9–C10 111°, O8–C9–O11 124°, C10–C9–O11 126°

C4 [C@@H]: H15, C5, O8 clockwise seen from C3

atom x y z
C1 2.645 2.435 -1.372
C2 2.095 1.379 -1.184
C3 1.396 0.123 -0.933
C4 0.152 0.330 -0.072
C5 -0.887 1.201 -0.738
C6 -2.026 1.567 0.174
O7 -2.050 1.331 1.357
O8 -0.484 -0.940 0.141
C9 -0.011 -1.670 1.176
C10 -0.831 -2.909 1.366
O11 0.942 -1.348 1.835
H12 3.149 3.353 -1.541
H13 1.104 -0.337 -1.878
H14 2.061 -0.568 -0.414
H15 0.438 0.741 0.894
H16 -0.429 2.130 -1.087
H17 -1.292 0.705 -1.624
H18 -2.867 2.094 -0.309
H19 -1.864 -2.631 1.562
H20 -0.814 -3.503 0.454
H21 -0.430 -3.482 2.194

C#CC[C@@H](C=C)OC/C=C/C(C)=O:

Bonds of each atom but hydrogen, with their lengths:
C1: C2 1.206, H14 1.061
C2: C1 1.206, C3 1.460
C3: C2 1.460, C4 1.525, H15 1.090, H16 1.091
C4: C3 1.525, C5 1.498, O7 1.423, H17 1.096
C5: C4 1.498, C6 1.331, H18 1.085
C6: C5 1.331, H19 1.080, H20 1.083
O7: C4 1.423, C8 1.417
C8: O7 1.417, C9 1.497, H21 1.090, H22 1.094
C9: C8 1.497, C10 1.336, H23 1.084
C10: C9 1.336, C11 1.482, H24 1.084
C11: C10 1.482, C12 1.508, O13 1.216
C12: C11 1.508, H25 1.090, H26 1.085, H27 1.090
O13: C11 1.216

Angles: C1–C2–C3 178°, C2–C3–C4 112°, C3–C4–C5 112°, C3–C4–O7 106°, C5–C4–O7 110°, C4–C5–C6 123°, C4–O7–C8 113°, O7–C8–C9 111°, C8–C9–C10 124°, C9–C10–C11 124°, C10–C11–C12 119°, C10–C11–O13 120°, C12–C11–O13 121°

C4 [C@@H]: H17, C5, O7 clockwise seen from C3
C9=C10 E: C8 and C11 on opposite sides

atom x y z
C1 2.079 0.546 2.613
C2 0.876 0.633 2.595
C3 -0.582 0.702 2.551
C4 -1.118 0.496 1.138
C5 -2.613 0.402 1.114
C6 -3.274 -0.643 0.621
O7 -0.684 1.619 0.379
C8 -0.619 1.360 -1.013
C9 0.538 0.465 -1.332
C10 0.442 -0.652 -2.059
C11 1.580 -1.551 -2.364
C12 2.940 -1.226 -1.799
O13 1.399 -2.535 -3.055
H14 3.137 0.479 2.650
H15 -1.003 -0.061 3.205
H16 -0.921 1.674 2.912
H17 -0.690 -0.425 0.727
H18 -3.147 1.261 1.506
H19 -4.353 -0.678 0.612
H20 -2.744 -1.498 0.220
H21 -0.483 2.334 -1.483
H22 -1.555 0.927 -1.379
H23 1.487 0.767 -0.905
H24 -0.508 -0.970 -2.474
H25 3.293 -0.270 -2.186
H26 3.632 -2.012 -2.081
H27 2.893 -1.144 -0.713

CS[C@@H]1CCC=C[C@H]1[N+](=O)[O-]:

Bonds of each atom but hydrogen, with their lengths:
C1: S2 1.805, H12 1.088, H13 1.087, H14 1.086
S2: C1 1.805, C3 1.810
C3: S2 1.810, C4 1.526, C8 1.524, H15 1.093
C4: C3 1.526, C5 1.525, H16 1.089, H17 1.093
C5: C4 1.525, C6 1.498, H18 1.091, H19 1.094
C6: C5 1.498, C7 1.332, H20 1.082
C7: C6 1.332, C8 1.503, H21 1.082
C8: C3 1.524, C7 1.503, N9 1.508, H22 1.089
N9: C8 1.508, O10 1.221, O11 1.221
O10: N9 1.221
O11: N9 1.221

Angles: C1–S2–C3 102°, S2–C3–C4 108°, S2–C3–C8 113°, C4–C3–C8 108°, C3–C4–C5 111°, C4–C5–C6 112°, C5–C6–C7 123°, C6–C7–C8 122°, C3–C8–C7 113°, C3–C8–N9 110°, C7–C8–N9 107°, C8–N9–O10 117°, C8–N9–O11 117°, O10–N9–O11 125°

atom x y z
C1 -2.536 -1.737 -0.331
S2 -0.796 -2.142 -0.070
C3 0.013 -0.538 -0.291
C4 1.495 -0.785 -0.558
C5 2.210 0.515 -0.911
C6 1.830 1.634 0.010
C7 0.786 1.579 0.836
C8 -0.109 0.375 0.923
N9 -1.526 0.875 1.050
O10 -2.092 0.696 2.117
O11 -2.014 1.433 0.080
H12 -3.048 -2.692 -0.425
H13 -2.662 -1.176 -1.254
H14 -2.965 -1.191 0.504
H15 -0.437 -0.035 -1.151
H16 1.595 -1.508 -1.366
H17 1.948 -1.228 0.332
H18 3.290 0.365 -0.880
H19 1.974 0.805 -1.939
H20 2.437 2.530 -0.008
H21 0.554 2.407 1.492
H22 0.054 -0.187 1.842

C=C(CO/C=C/CO)NC(C)=O:

Bonds of each atom but hydrogen, with their lengths:
C1: C2 1.336, H13 1.080, H14 1.075
C2: C1 1.336, C3 1.506, N9 1.398
C3: C2 1.506, O4 1.424, H15 1.089, H16 1.090
O4: C3 1.424, C5 1.361
C5: O4 1.361, C6 1.335, H17 1.082
C6: C5 1.335, C7 1.494, H18 1.080
C7: C6 1.494, O8 1.422, H19 1.089, H20 1.094
O8: C7 1.422, H21 0.959
N9: C2 1.398, C10 1.373, H22 1.006
C10: N9 1.373, C11 1.510, O12 1.213
C11: C10 1.510, H23 1.089, H24 1.084, H25 1.089
O12: C10 1.213

Angles: C1–C2–C3 121°, C1–C2–N9 127°, C3–C2–N9 112°, C2–C3–O4 113°, C3–O4–C5 117°, O4–C5–C6 128°, C5–C6–C7 120°, C6–C7–O8 112°, C2–N9–C10 127°, N9–C10–C11 114°, N9–C10–O12 123°, C11–C10–O12 123°

C5=C6 E: O4 and C7 on opposite sides

atom x y z
C1 -0.137 -1.836 -1.518
C2 0.497 -0.704 -1.201
C3 1.809 -0.719 -0.461
O4 1.920 0.331 0.494
C5 1.200 0.198 1.641
C6 0.381 -0.795 1.995
C7 -0.315 -0.762 3.317
O8 -1.730 -0.734 3.178
N9 0.111 0.595 -1.545
C10 -1.008 0.974 -2.245
C11 -1.200 2.470 -2.325
O12 -1.783 0.183 -2.741
H13 0.282 -2.767 -1.167
H14 -1.033 -1.848 -2.112
H15 2.628 -0.533 -1.155
H16 1.959 -1.689 0.013
H17 1.386 1.038 2.297
H18 0.161 -1.623 1.337
H19 -0.105 -1.664 3.889
H20 0.038 0.093 3.902
H21 -1.944 -0.042 2.549
H22 0.657 1.327 -1.122
H23 -0.258 2.992 -2.489
H24 -1.886 2.688 -3.136
H25 -1.632 2.829 -1.392